Torsional profiles, calculated (isolated molecules, the rest relaxed at each angle, atoms numbered as in the SMILES, hydrogens last, machine-learned potential, ±0.004 eV)

**C1=CC(Oc2ccccc2)C=CO1**

{"c3_o4_c5_c6_angle_degrees": 0, "energy_ev": 0.000}
{"c3_o4_c5_c6_angle_degrees": 30, "energy_ev": 0.030}
{"c3_o4_c5_c6_angle_degrees": 60, "energy_ev": 0.062}
{"c3_o4_c5_c6_angle_degrees": 90, "energy_ev": 0.084}
{"c3_o4_c5_c6_angle_degrees": 120, "energy_ev": 0.062}
{"c3_o4_c5_c6_angle_degrees": 150, "energy_ev": 0.033}
{"c3_o4_c5_c6_angle_degrees": 180, "energy_ev": 0.000}
{"c3_o4_c5_c6_angle_degrees": 210, "energy_ev": 0.033}
{"c3_o4_c5_c6_angle_degrees": 240, "energy_ev": 0.062}
{"c3_o4_c5_c6_angle_degrees": 270, "energy_ev": 0.084}
{"c3_o4_c5_c6_angle_degrees": 300, "energy_ev": 0.062}
{"c3_o4_c5_c6_angle_degrees": 330, "energy_ev": 0.030}

**O=CCBr**

{"o1_c2_c3_br4_angle_degrees": 0, "energy_ev": 0.059}
{"o1_c2_c3_br4_angle_degrees": 30, "energy_ev": 0.098}
{"o1_c2_c3_br4_angle_degrees": 60, "energy_ev": 0.127}
{"o1_c2_c3_br4_angle_degrees": 90, "energy_ev": 0.055}
{"o1_c2_c3_br4_angle_degrees": 120, "energy_ev": 0.002}
{"o1_c2_c3_br4_angle_degrees": 150, "energy_ev": 0.009}
{"o1_c2_c3_br4_angle_degrees": 180, "energy_ev": 0.025}
{"o1_c2_c3_br4_angle_degrees": 210, "energy_ev": 0.009}
{"o1_c2_c3_br4_angle_degrees": 240, "energy_ev": 0.002}
{"o1_c2_c3_br4_angle_degrees": 270, "energy_ev": 0.055}
{"o1_c2_c3_br4_angle_degrees": 300, "energy_ev": 0.127}
{"o1_c2_c3_br4_angle_degrees": 330, "energy_ev": 0.098}

**COC(=O)C=N**

{"c1_o2_c3_o4_angle_degrees": 0, "energy_ev": 0.000}
{"c1_o2_c3_o4_angle_degrees": 30, "energy_ev": 0.124}
{"c1_o2_c3_o4_angle_degrees": 60, "energy_ev": 0.376}
{"c1_o2_c3_o4_angle_degrees": 90, "energy_ev": 0.496}
{"c1_o2_c3_o4_angle_degrees": 120, "energy_ev": 0.441}
{"c1_o2_c3_o4_angle_degrees": 150, "energy_ev": 0.331}
{"c1_o2_c3_o4_angle_degrees": 180, "energy_ev": 0.315}
{"c1_o2_c3_o4_angle_degrees": 210, "energy_ev": 0.331}
{"c1_o2_c3_o4_angle_degrees": 240, "energy_ev": 0.441}
{"c1_o2_c3_o4_angle_degrees": 270, "energy_ev": 0.496}
{"c1_o2_c3_o4_angle_degrees": 300, "energy_ev": 0.376}
{"c1_o2_c3_o4_angle_degrees": 330, "energy_ev": 0.124}

**COC(=O)[C@@H]1CC(=O)OC1=O**

{"o2_c3_c5_c6_angle_degrees": 0, "energy_ev": 0.141}
{"o2_c3_c5_c6_angle_degrees": 30, "energy_ev": 0.076}
{"o2_c3_c5_c6_angle_degrees": 60, "energy_ev": 0.045}
{"o2_c3_c5_c6_angle_degrees": 90, "energy_ev": 0.073}
{"o2_c3_c5_c6_angle_degrees": 120, "energy_ev": 0.097}
{"o2_c3_c5_c6_angle_degrees": 150, "energy_ev": 0.082}
{"o2_c3_c5_c6_angle_degrees": 180, "energy_ev": 0.037}
{"o2_c3_c5_c6_angle_degrees": 210, "energy_ev": 0.000}
{"o2_c3_c5_c6_angle_degrees": 240, "energy_ev": 0.040}
{"o2_c3_c5_c6_angle_degrees": 270, "energy_ev": 0.085}
{"o2_c3_c5_c6_angle_degrees": 300, "energy_ev": 0.122}
{"o2_c3_c5_c6_angle_degrees": 330, "energy_ev": 0.161}

**CC/C=C/C=N**

{"c1_c2_c3_c4_angle_degrees": 0, "energy_ev": 0.000}
{"c1_c2_c3_c4_angle_degrees": 30, "energy_ev": 0.048}
{"c1_c2_c3_c4_angle_degrees": 60, "energy_ev": 0.087}
{"c1_c2_c3_c4_angle_degrees": 90, "energy_ev": 0.036}
{"c1_c2_c3_c4_angle_degrees": 120, "energy_ev": 0.002}
{"c1_c2_c3_c4_angle_degrees": 150, "energy_ev": 0.038}
{"c1_c2_c3_c4_angle_degrees": 180, "energy_ev": 0.083}
{"c1_c2_c3_c4_angle_degrees": 210, "energy_ev": 0.038}
{"c1_c2_c3_c4_angle_degrees": 240, "energy_ev": 0.002}
{"c1_c2_c3_c4_angle_degrees": 270, "energy_ev": 0.036}
{"c1_c2_c3_c4_angle_degrees": 300, "energy_ev": 0.087}
{"c1_c2_c3_c4_angle_degrees": 330, "energy_ev": 0.048}